Proton affinities, computed (gas phase, 298.15 K, from a machine-learned potential, ±0.6 kcal/mol)

**NCNCCO**

{"ion_formed": "[NH3+]CNCCO", "atom": "N", "proton_affinity_kcal_per_mol": 231.2}
{"ion_formed": "NC[NH2+]CCO", "atom": "N", "proton_affinity_kcal_per_mol": 229.7}

**CS(=O)(=O)c1ncc(C(N)=O)cn1**

{"ion_formed": "CS(=O)(=O)c1ncc(C(N)=O)c[nH+]1", "atom": "N", "proton_affinity_kcal_per_mol": 209.0}
{"ion_formed": "CS(=O)(=[OH+])c1ncc(C(N)=O)cn1", "atom": "O", "proton_affinity_kcal_per_mol": 198.5}
{"ion_formed": "CS(=O)(=O)c1ncc(C(N)=[OH+])cn1", "atom": "O", "proton_affinity_kcal_per_mol": 195.4}

**CS(=O)(=O)c1cnccn1**

{"ion_formed": "CS(=O)(=O)c1cncc[nH+]1", "atom": "N", "proton_affinity_kcal_per_mol": 204.0}
{"ion_formed": "CS(=O)(=O)c1c[nH+]ccn1", "atom": "N", "proton_affinity_kcal_per_mol": 203.1}
{"ion_formed": "CS(=O)(=[OH+])c1cnccn1", "atom": "O", "proton_affinity_kcal_per_mol": 193.7}

**N#Cc1ncc(Cc2ccccc2)cn1**

{"ion_formed": "N#Cc1ncc(Cc2ccccc2)c[nH+]1", "atom": "N", "proton_affinity_kcal_per_mol": 207.0}
{"ion_formed": "[NH+]#Cc1ncc(Cc2ccccc2)cn1", "atom": "N", "proton_affinity_kcal_per_mol": 193.0}

**O=C(CO)C(O)Oc1ccccc1**

{"ion_formed": "O=C(CO)C(O)[OH+]c1ccccc1", "atom": "O", "proton_affinity_kcal_per_mol": 194.3}
{"ion_formed": "OCC(=[OH+])C(O)Oc1ccccc1", "atom": "O", "proton_affinity_kcal_per_mol": 194.0}
{"ion_formed": "O=C(CO)C([OH2+])Oc1ccccc1", "atom": "O", "proton_affinity_kcal_per_mol": 189.6}
{"ion_formed": "O=C(C[OH2+])C(O)Oc1ccccc1", "atom": "O", "proton_affinity_kcal_per_mol": 188.6}

**CN(C)C=CC=Cc1ccc(C(F)(F)F)cc1**

{"ion_formed": "C[NH+](C)C=CC=Cc1ccc(C(F)(F)F)cc1", "atom": "N", "proton_affinity_kcal_per_mol": 219.8}

**N#Cc1cscc1S**

{"ion_formed": "[NH+]#Cc1cscc1S", "atom": "N", "proton_affinity_kcal_per_mol": 193.1}
{"ion_formed": "N#Cc1cscc1[SH2+]", "atom": "S", "proton_affinity_kcal_per_mol": 180.7}